Computed proton affinities (gas phase, 298.15 K, machine-learned potential, ±2 kJ/mol):

**C=CN1CC(NC(C)=O)CC1=O**

ion formed: atom, proton affinity (kJ/mol)
C=CN1CC(NC(C)=O)CC1=[OH+]: O, 910.5
C=CN1CC(NC(C)=[OH+])CC1=O: O, 875.6

**FC(F)c1cccnc1S**

FC(F)c1ccc[nH+]c1S: N, 900.4
FC(F)c1cccnc1[SH2+]: S, 776.6

**Cc1ccc2ccc(S(C)(=O)=O)nc2c1**

Cc1ccc2ccc(S(C)(=O)=O)[nH+]c2c1: N, 934.1
Cc1ccc2ccc(S(C)(=O)=[OH+])nc2c1: O, 864.1

**CC(C)c1ccc2cc(C(N)=O)oc2c1**

CC(C)c1ccc2cc(C(N)=[OH+])oc2c1: O, 899.5

**CC(=O)Nc1c[nH]c(N(C)C)n1**

CC(=O)Nc1c[nH]c(N(C)C)[nH+]1: N, 996.6
CC(=[OH+])Nc1c[nH]c(N(C)C)n1: O, 970.1
CC(=O)Nc1c[nH]c([NH+](C)C)n1: N, 902.4

**C#CC1CCC1CCO**

C#CC1CCC1CC[OH2+]: O, 838.5

**CC(C)CSSCS(C)(=O)=O**

CC(C)CSSCS(C)(=O)=[OH+]: O, 830.6
CC(C)C[SH+]SCS(C)(=O)=O: S, 819.2
CC(C)CS[SH+]CS(C)(=O)=O: S, 793.2

**c1nsc2cc3c(cc12)CCCC3**

c1[nH+]sc2cc3c(cc12)CCCC3: N, 919.9

**C=CCOC(C=C)CN**

C=CCOC(C=C)C[NH3+]: N, 946.2

**N#CCc1ccncn1**

N#CCc1cc[nH+]cn1: N, 873.5
N#CCc1ccnc[nH+]1: N, 869.2
[NH+]#CCc1ccncn1: N, 790.8

**NC(Br)C(=O)OCC(=O)O**

[NH3+]C(Br)C(=O)OCC(=O)O: N, 870.3
NC(Br)C(=[OH+])OCC(=O)O: O, 825.4

**O=C1C=CC(=O)C(C(F)(F)F)=C1**

O=C1C=CC(=[OH+])C(C(F)(F)F)=C1: O, 772.6
O=C1C=CC(=[OH+])C=C1C(F)(F)F: O, 765.9